Deprotonation enthalpies, calculated (gas phase, 298.15 K, machine-learned potential, ±2 kJ/mol)

**CC(C)C(F)Nc1cn[nH]c1**

ion formed               atom  deprotonation enthalpy (kJ/mol)
CC(C)C(F)Nc1cn[n-]c1     N     1470.7
CC(C)C(F)[N-]c1cn[nH]c1  N     1501.6

**CC(C)C(N)(O)C1CC1**

ion formed             atom  deprotonation enthalpy (kJ/mol)
CC(C)C(N)([O-])C1CC1   O     1527.2
CC(C)C([NH-])(O)C1CC1  N     1583.7

**CC(C)C(O)Cc1cc[nH]c1**

ion formed               atom  deprotonation enthalpy (kJ/mol)
CC(C)C(O)Cc1cc[n-]c1     N     1471.3
CC(C)C([O-])Cc1cc[nH]c1  O     1562.1

**CC(C)C1(C)CCCN1**

ion formed          atom  deprotonation enthalpy (kJ/mol)
CC(C)C1(C)CCC[N-]1  N     1622.3